A relaxed molecule: computed positions (Å); atoms in no particular order

19
C5H9FN2OS
C -0.978 1.048 -3.067
H 1.599 -1.575 2.801
N 0.913 -1.024 2.318
C 0.074 -0.151 3.035
S 1.868 -2.313 0.222
H -0.156 0.586 0.728
H -0.339 -1.178 -1.515
C -0.727 0.931 -1.593
H -0.030 1.120 -3.600
C 0.107 -0.251 -1.149
C 0.951 -1.136 0.953
H 1.097 -0.190 -1.609
H 0.071 -0.438 4.083
H -0.936 -0.155 2.630
H -1.484 0.152 -3.429
N 0.196 -0.252 0.283
F 0.515 1.172 2.965
O -1.153 1.730 -0.787
H -1.585 1.924 -3.269

SMILES: CC(=O)CNC(=S)NCF